# Proton affinities of CCc1cccc(S(=O)(=O)NCS)c1, computed (isolated molecules, 298.15 K, from a machine-learned potential, ±2 kJ/mol)

{"ion_formed": "CCc1cccc(S(=O)(=[OH+])NCS)c1", "atom": "O", "proton_affinity_kj_per_mol": 821}
{"ion_formed": "CCc1cccc(S(=O)(=O)NC[SH2+])c1", "atom": "S", "proton_affinity_kj_per_mol": 818}